Calculated positions (Å), a relaxed molecule. Atoms in no particular order

{"atoms": ["C", "C", "O", "C", "H", "C", "N", "H", "H", "H", "C", "O", "H", "C", "C", "C", "H", "H", "H", "H", "C"],
 "positions": [[0.559, -3.682, 1.095], [-0.499, -0.442, 0.199], [-0.367, -2.759, 0.719], [0.291, -1.575, 0.594], [2.357, -0.956, 0.867], [1.612, -1.73, 0.884], [0.648, 3.176, -1.723], [0.303, 3.402, 0.312], [2.692, -3.61, 1.496], [1.454, 2.577, -1.599], [1.782, -3.111, 1.212], [0.164, 0.741, 0.065], [-2.893, 1.605, -0.69], [-0.758, 1.678, -0.311], [-1.984, 1.102, -0.412], [-0.239, 3.048, -0.566], [0.171, 2.842, -2.551], [0.192, -4.681, 1.24], [-2.569, -1.05, -0.048], [-1.092, 3.71, -0.704], [-1.82, -0.28, -0.079]]}

Bonds of each atom but hydrogen, with their lengths:
C1: O3 1.360, C11 1.355, H18 1.074
C2: C4 1.437, O12 1.363, C21 1.360
O3: C1 1.360, C4 1.360
C4: C2 1.437, O3 1.360, C6 1.361
C6: C4 1.361, H5 1.074, C11 1.430
N7: H10 1.012, C16 1.463, H17 1.012
C11: C1 1.355, C6 1.430, H9 1.076
O12: C2 1.363, C14 1.367
C14: O12 1.367, C15 1.358, C16 1.487
C15: H13 1.075, C14 1.358, C21 1.431
C16: N7 1.463, H8 1.091, C14 1.487, H20 1.089
C21: C2 1.360, C15 1.431, H19 1.075

Aromatic bonds: C1:O3, C1:C11, C2:O12, C2:C21, O3:C4, C4:C6, C6:C11, O12:C14, C14:C15, C15:C21

SMILES: NCc1ccc(-c2ccco2)o1

Atoms in the order of the SMILES: N7, C16, C14, C15, C21, C2, C4, C6, C11, C1, O3, O12